# Geometry, calculated (gas phase, Å, at the energy minimum)

34
C14H19N
H 4.190 0.792 -2.969
C 2.609 0.159 -1.734
C -0.347 1.799 3.172
C -1.471 -1.126 -1.261
H 3.578 0.158 0.838
H 4.671 0.221 -1.282
C -0.591 -1.055 1.108
H -3.093 -0.082 1.510
C -1.675 -0.831 0.087
H 1.611 1.560 0.385
C -2.465 -0.892 -2.206
H -1.046 -1.346 2.056
H -4.462 -0.178 -2.546
H 1.037 -0.130 2.128
H -0.938 2.631 3.526
C 2.069 -0.362 -0.427
C -3.909 -0.068 -0.473
C 3.890 0.403 -2.008
H -0.528 -1.556 -1.577
C 1.064 0.646 0.135
H 1.860 0.357 -2.495
C -0.490 1.319 1.937
C -2.912 -0.304 0.467
H 1.539 -1.293 -0.647
H 0.042 -1.886 0.794
H -2.286 -1.131 -3.246
H 3.730 -1.347 0.242
H 0.370 1.368 3.860
H -4.860 0.336 -0.157
C -3.687 -0.358 -1.815
N 3.058 -0.677 0.594
C 0.304 0.176 1.379
H -1.215 1.778 1.272
H 0.352 0.917 -0.649
SMILES: C=C[C@@H](Cc1ccccc1)C[C@H](N)C=C

31
C10H13FN4O2S
C -2.406 -2.863 -1.374
H -0.400 -3.315 -2.158
C 1.422 2.866 0.780
C 1.095 0.233 -0.847
H 0.576 0.736 3.399
C 2.536 2.054 0.128
H 2.677 2.385 -0.900
C -2.860 -1.615 -1.090
O -1.972 -0.639 -0.912
H 3.114 0.023 -0.287
C 0.750 1.012 2.360
H -0.168 0.818 1.802
H 1.682 3.924 0.733
N -4.551 -3.014 -1.318
H -4.900 -1.012 -0.902
H 0.553 -1.375 0.313
C -0.932 -2.832 -1.343
C 1.164 2.470 2.230
H 2.062 2.639 2.828
H -0.550 -0.931 -2.376
S 2.042 -0.118 1.782
C -0.695 -1.294 -1.362
N -4.189 -1.702 -1.062
F -0.423 -3.367 -0.159
H 3.472 2.208 0.667
O 0.881 0.909 -1.832
N -3.468 -3.703 -1.501
H 0.503 2.745 0.200
N 0.371 -0.891 -0.555
C 2.246 0.555 0.111
H 0.371 3.096 2.646
SMILES: O=C(N[C@@H]1Oc2[nH]nnc2[C@@H]1F)[C@H]1CCCCS1